# Calculated geometry of CC(C)[C@@H]1N[C@@H]1O, C5H11NO (gas phase, Å, at the energy minimum)

Rotational constants (GHz): 4.168, 1.924, 1.546

18
C5H11NO
C -0.889 1.152 -1.335
O -1.661 1.922 -0.475
H 1.724 -0.891 1.967
H -1.880 -0.918 0.841
H -0.023 0.681 1.174
H 1.794 -1.636 0.370
C 0.010 0.086 -0.848
H -0.772 -1.527 2.077
H -1.374 1.028 -2.294
H 0.164 -0.756 -1.518
N 0.538 1.397 -1.301
C 1.584 -0.705 0.902
C 0.165 -0.236 0.612
H 0.951 1.347 -2.222
C -0.868 -1.279 1.020
H -0.728 -2.199 0.449
H -1.049 2.493 -0.004
H 2.311 0.041 0.584